**Proton affinities, calculated (gas phase, 298.15 K, ±0.5 kcal/mol)**

**N#CCC(=S)CCO**

ion formed	atom	proton affinity (kcal/mol)
[NH+]#CCC(=S)CCO	N	192.7
N#CCC(=[SH+])CCO	S	192.6
N#CCC(=S)CC[OH2+]	O	192.3

**CS(=O)(=O)CC(=O)OCC#N**

ion formed	atom	proton affinity (kcal/mol)
CS(=O)(=[OH+])CC(=O)OCC#N	O	191.4
CS(=O)(=O)CC(=[OH+])OCC#N	O	190.3
CS(=O)(=O)CC(=O)OCC#[NH+]	N	187.0

**N#CC1CCC1Cc1ccccc1**

ion formed	atom	proton affinity (kcal/mol)
[NH+]#CC1CCC1Cc1ccccc1	N	200.3

**C=Cc1cnc(N)cn1**

ion formed	atom	proton affinity (kcal/mol)
C=Cc1cnc(N)c[nH+]1	N	220.2
C=Cc1c[nH+]c(N)cn1	N	218.1
C=Cc1cnc([NH3+])cn1	N	203.1

**CC(=O)Nc1nccc(C(F)(F)F)n1**

ion formed	atom	proton affinity (kcal/mol)
CC(=O)Nc1nc(C(F)(F)F)cc[nH+]1	N	218.9
CC(=O)Nc1nccc(C(F)(F)F)[nH+]1	N	217.7
CC(=[OH+])Nc1nccc(C(F)(F)F)n1	O	216.2